## Conformers (calculated, gas phase, atoms numbered as in the SMILES, hydrogens last, ±0.004 eV)

### N#Cc1ccc(CC(=O)[C@@H](O)CCl)cc1

| conformer | shape | energy above the lowest (eV) |
| --- | --- | --- |
| 1 | C5-C6-C7-C8 116°; C6-C7-C8-O9 100°; C7-C8-C10-O11 10°; C8-C10-O11-H21 80°; C8-C10-C12-Cl13 -72° | 0.000 |
| 2 | C5-C6-C7-C8 119°; C6-C7-C8-O9 122°; C7-C8-C10-O11 -179°; C8-C10-O11-H21 2°; C8-C10-C12-Cl13 -51°; hydrogen bond O11-H···O9 2.00 Å | 0.006 |
| 3 | C5-C6-C7-C8 -70°; C6-C7-C8-O9 99°; C7-C8-C10-O11 -15°; C8-C10-O11-H21 174°; C8-C10-C12-Cl13 178° | 0.011 |
| 4 | C5-C6-C7-C8 -71°; C6-C7-C8-O9 106°; C7-C8-C10-O11 166°; C8-C10-O11-H21 9°; C8-C10-C12-Cl13 78°; hydrogen bond O11-H···O9 1.97 Å | 0.015 |
| 5 | C5-C6-C7-C8 102°; C6-C7-C8-O9 6°; C7-C8-C10-O11 -179°; C8-C10-O11-H21 2°; C8-C10-C12-Cl13 -51°; hydrogen bond O11-H···O9 1.99 Å | 0.019 |

### N#Cc1ccc(CC(=O)[C@@H](O)CN)cc1

| conformer | shape | energy above the lowest (eV) |
| --- | --- | --- |
| 1 | C5-C6-C7-C8 -65°; C6-C7-C8-O9 97°; C7-C8-C10-O11 1°; C8-C10-O11-H21 96°; C8-C10-C12-N13 -80°; hydrogen bond O11-H···N13 2.05 Å | 0.000 |
| 2 | C5-C6-C7-C8 -68°; C6-C7-C8-O9 11°; C7-C8-C10-O11 -173°; C8-C10-O11-H21 -9°; C8-C10-C12-N13 -52°; hydrogen bond O11-H···O9 1.98 Å | 0.006 |
| 3 | C5-C6-C7-C8 108°; C6-C7-C8-O9 101°; C7-C8-C10-O11 -17°; C8-C10-O11-H21 158°; C8-C10-C12-N13 -174°; hydrogen bond O11-H···N13 2.12 Å | 0.018 |
| 4 | C5-C6-C7-C8 83°; C6-C7-C8-O9 -106°; C7-C8-C10-O11 32°; C8-C10-O11-H21 159°; C8-C10-C12-N13 -173°; hydrogen bond O11-H···N13 2.10 Å | 0.054 |
| 5 | C5-C6-C7-C8 75°; C6-C7-C8-O9 0°; C7-C8-C10-O11 48°; C8-C10-O11-H21 87°; C8-C10-C12-N13 -69°; hydrogen bond O11-H···N13 2.14 Å | 0.062 |

### N#Cc1ccc(CC(=O)[C@@H](O)Cl)cc1

| conformer | shape | energy above the lowest (eV) |
| --- | --- | --- |
| 1 | C5-C6-C7-C8 -78°; C6-C7-C8-O9 130°; C7-C8-C10-O11 170°; C8-C10-O11-H20 22°; hydrogen bond O11-H···O9 2.05 Å | 0.000 |
| 2 | C5-C6-C7-C8 108°; C6-C7-C8-O9 102°; C7-C8-C10-O11 165°; C8-C10-O11-H20 23°; hydrogen bond O11-H···O9 2.06 Å | 0.006 |
| 3 | C5-C6-C7-C8 77°; C6-C7-C8-O9 -50°; C7-C8-C10-O11 169°; C8-C10-O11-H20 22°; hydrogen bond O11-H···O9 2.07 Å | 0.022 |
| 4 | C5-C6-C7-C8 89°; C6-C7-C8-O9 -20°; C7-C8-C10-O11 164°; C8-C10-O11-H20 24°; hydrogen bond O11-H···O9 2.07 Å | 0.028 |
| 5 | C5-C6-C7-C8 -68°; C6-C7-C8-O9 -5°; C7-C8-C10-O11 164°; C8-C10-O11-H20 25°; hydrogen bond O11-H···O9 2.07 Å | 0.034 |